Computed positions (bohr), relaxed molecules. Atoms in the order of the SMILES, hydrogens last

# CC(=O)N[C@H]1CCC=C[C@@H]1Oc1ccccc1

Bonds of each atom but hydrogen, with their lengths:
C1: C2 2.850, H18 2.055, H19 2.057, H20 2.055
C2: C1 2.850, O3 2.308, N4 2.564
O3: C2 2.308
N4: C2 2.564, C5 2.745, H21 1.897
C5: N4 2.745, C6 2.874, C10 2.899, H22 2.057
C6: C5 2.874, C7 2.884, H23 2.060, H24 2.059
C7: C6 2.884, C8 2.834, H25 2.073, H26 2.062
C8: C7 2.834, C9 2.522, H27 2.048
C9: C8 2.522, C10 2.836, H28 2.043
C10: C5 2.899, C9 2.836, O11 2.697, H29 2.064
O11: C10 2.697, C12 2.588
C12: O11 2.588, C13 2.639, C17 2.631
C13: C12 2.639, C14 2.616, H30 2.041
C14: C13 2.616, C15 2.635, H31 2.044
C15: C14 2.635, C16 2.621, H32 2.041
C16: C15 2.621, C17 2.636, H33 2.043
C17: C12 2.631, C16 2.636, H34 2.041

Double bonds: C2=O3, C8=C9
Aromatic bonds: C12:C13, C12:C17, C13:C14, C14:C15, C15:C16, C16:C17

Angles: C1–C2–O3 122°, C1–C2–N4 116°, O3–C2–N4 122°, C2–N4–C5 122°, N4–C5–C6 111°, N4–C5–C10 110°, C6–C5–C10 110°, C5–C6–C7 112°, C6–C7–C8 112°, C7–C8–C9 124°, C8–C9–C10 123°, C5–C10–C9 111°, C5–C10–O11 111°, C9–C10–O11 106°, C10–O11–C12 119°, O11–C12–C13 115°, O11–C12–C17 125°, C13–C12–C17 120°, C12–C13–C14 120°, C13–C14–C15 120°, C14–C15–C16 119°, C15–C16–C17 121°, C12–C17–C16 119°

atom  x (bohr)  y (bohr)  z (bohr)
C1    3.788     6.925     -0.106
C2    2.554     4.439     -0.755
O3    1.156     4.217     -2.578
N4    3.111     2.474     0.795
C5    1.963     0.000     0.488
C6    3.573     -2.022    1.745
C7    3.865     -1.539    4.573
C8    1.429     -0.727    5.773
C9    -0.618    -0.052    4.464
C10   -0.702    -0.018    1.629
O11   -2.042    -2.240    0.895
C12   -3.203    -2.294    -1.417
C13   -4.633    -4.462    -1.886
C14   -5.898    -4.726    -4.161
C15   -5.755    -2.839    -5.994
C16   -4.322    -0.698    -5.511
C17   -3.031    -0.397    -3.232
H18   2.313     8.317     0.226
H19   5.009     6.820     1.546
H20   4.886     7.548     -1.727
H21   4.096     2.829     2.377
H22   1.813     -0.354    -1.533
H23   2.612     -3.822    1.462
H24   5.412     -2.135    0.826
H25   5.321     -0.110    4.940
H26   4.555     -3.243    5.507
H27   1.355     -0.701    7.819
H28   -2.338    0.460     5.441
H29   -1.724    1.653     0.979
H30   -4.730    -5.899    -0.440
H31   -7.006    -6.408    -4.507
H32   -6.740    -3.047    -7.770
H33   -4.175    0.776     -6.918
H34   -1.893    1.273     -2.946

# CC#CC[C@](N)(C#N)[C@H]1CO1

Bonds of each atom but hydrogen, with their lengths:
C1: C2 2.758, H12 2.056, H13 2.056, H14 2.056
C2: C1 2.758, C3 2.278
C3: C2 2.278, C4 2.758
C4: C3 2.758, C5 2.908, H15 2.061, H16 2.061
C5: C4 2.908, N6 2.745, C7 2.803, C9 2.860
N6: C5 2.745, H17 1.913, H18 1.912
C7: C5 2.803, N8 2.186
N8: C7 2.186
C9: C5 2.860, C10 2.760, O11 2.684, H19 2.051
C10: C9 2.760, O11 2.712, H20 2.044, H21 2.042
O11: C9 2.684, C10 2.712

Triple bonds: C2#C3, C7#N8

Angles: C1–C2–C3 179°, C2–C3–C4 178°, C3–C4–C5 112°, C4–C5–N6 109°, C4–C5–C7 109°, C4–C5–C9 109°, N6–C5–C7 113°, N6–C5–C9 107°, C7–C5–C9 110°, C5–C7–N8 179°, C5–C9–C10 124°, C5–C9–O11 116°, C10–C9–O11 60°, C9–C10–O11 59°, C9–O11–C10 62°

atom  x (bohr)  y (bohr)  z (bohr)
C1    -6.238    3.791     -2.305
C2    -3.734    2.647     -2.135
C3    -1.650    1.736     -2.004
C4    0.843     0.586     -1.745
C5    0.997     -1.177    0.563
N6    -0.869    -3.172    0.292
C7    0.628     0.337     2.893
N8    0.321     1.508     4.713
C9    3.571     -2.422    0.610
C10   5.633     -1.611    2.255
O11   4.155     -3.811    2.831
H12   -7.673    2.362     -2.658
H13   -6.302    5.158     -3.839
H14   -6.707    4.761     -0.554
H15   1.268     -0.559    -3.405
H16   2.289     2.045     -1.577
H17   -0.817    -4.321    1.821
H18   -2.620    -2.413    0.168
H19   4.000     -3.400    -1.141
H20   5.349     -0.039    3.530
H21   7.556     -2.001    1.688

# CS/C=C/[C@H]1C[C@H]1CN

Bonds of each atom but hydrogen, with their lengths:
C1: S2 3.388, H10 2.054, H11 2.058, H12 2.054
S2: C1 3.388, C3 3.291
C3: S2 3.291, C4 2.528, H13 2.047
C4: C3 2.528, C5 2.802, H14 2.050
C5: C4 2.802, C6 2.840, C7 2.865, H15 2.048
C6: C5 2.840, C7 2.840, H16 2.038, H17 2.044
C7: C5 2.865, C6 2.840, C8 2.848, H18 2.048
C8: C7 2.848, N9 2.761, H19 2.059, H20 2.061
N9: C8 2.761, H21 1.912, H22 1.913

Double bond: C3=C4

Angles: C1–S2–C3 102°, S2–C3–C4 128°, C3–C4–C5 124°, C4–C5–C6 122°, C4–C5–C7 121°, C6–C5–C7 60°, C5–C6–C7 61°, C5–C7–C6 60°, C5–C7–C8 120°, C6–C7–C8 119°, C7–C8–N9 115°

atom  x (bohr)  y (bohr)  z (bohr)
C1    -0.568    1.175     -6.384
S2    0.792     3.782     -4.701
C3    1.694     2.361     -1.873
C4    1.466     -0.062    -1.189
C5    2.233     -1.069    1.311
C6    2.492     0.595     3.598
C7    0.353     -1.269    3.464
C8    -2.311    -0.320    3.123
N9    -4.030    -2.067    1.851
H10   -1.211    1.925     -8.185
H11   -2.175    0.404     -5.356
H12   0.827     -0.294    -6.721
H13   2.522     3.719     -0.585
H14   0.682     -1.423    -2.506
H15   3.558     -2.628    1.214
H16   4.038     0.238     4.877
H17   1.987     2.565     3.397
H18   0.529     -2.947    4.624
H19   -2.271    1.431     2.040
H20   -3.121    0.140     4.962
H21   -3.283    -2.580    0.167
H22   -4.200    -3.677    2.871